Calculated bonds broken and formed (gas phase, 298.15 K, bond dissociation enthalpies in kJ/mol, from a machine-learned potential, ±2 kJ/mol)

C=CCC#CC + S -> C=CCS + C#CC; broken C-C in C=CCC#CC 458, S-H in S 380; formed C-S in C=CCS 253, C-H in C#CC 558; ΔH 838 - 811 = 27 kJ/mol

C=CCC(C)(C)C + ClCl -> CCl + C=CCC(C)(C)Cl; broken C-C in C=CCC(C)(C)C 366, Cl-Cl in ClCl 242; formed C-Cl in CCl 350, C-Cl in C=CCC(C)(C)Cl 358; ΔH 608 - 708 = -100 kJ/mol

C=CCC(F)(F)F + OO -> C=CO + OCC(F)(F)F; broken C-C in C=CCC(F)(F)F 432, O-O in OO 210; formed C-O in C=CO 459, C-O in OCC(F)(F)F 398; ΔH 642 - 857 = -215 kJ/mol